**Computed proton affinities (gas phase, 298.15 K, machine-learned potential, ±0.02 eV)**

CN(C)c1ccc(F)s1:

| ion formed | atom | proton affinity (eV) |
| --- | --- | --- |
| C[NH+](C)c1ccc(F)s1 | N | 9.393 |

CN(C)c1ccc(S)s1:

| ion formed | atom | proton affinity (eV) |
| --- | --- | --- |
| C[NH+](C)c1ccc(S)s1 | N | 9.420 |
| CN(C)c1ccc([SH2+])s1 | S | 8.571 |

COc1ccc(C#N)s1:

| ion formed | atom | proton affinity (eV) |
| --- | --- | --- |
| COc1ccc(C#[NH+])s1 | N | 8.728 |
| C[OH+]c1ccc(C#N)s1 | O | 7.372 |

COc1ccc(C)s1:

| ion formed | atom | proton affinity (eV) |
| --- | --- | --- |
| C[OH+]c1ccc(C)s1 | O | 7.977 |

COc1ccc(F)s1:

| ion formed | atom | proton affinity (eV) |
| --- | --- | --- |
| C[OH+]c1ccc(F)s1 | O | 7.723 |

COc1ccc(O)s1:

| ion formed | atom | proton affinity (eV) |
| --- | --- | --- |
| C[OH+]c1ccc(O)s1 | O | 7.961 |
| COc1ccc([OH2+])s1 | O | 7.660 |

COc1ccc(OC)s1:

| ion formed | atom | proton affinity (eV) |
| --- | --- | --- |
| COc1ccc([OH+]C)s1 | O | 8.039 |

COc1ccc(S)s1:

| ion formed | atom | proton affinity (eV) |
| --- | --- | --- |
| COc1ccc([SH2+])s1 | S | 8.276 |
| C[OH+]c1ccc(S)s1 | O | 7.773 |

COc1ccc(SC)s1:

| ion formed | atom | proton affinity (eV) |
| --- | --- | --- |
| COc1ccc([SH+]C)s1 | S | 8.795 |
| C[OH+]c1ccc(SC)s1 | O | 7.867 |

CSc1ccc(N)s1:

| ion formed | atom | proton affinity (eV) |
| --- | --- | --- |
| CSc1ccc([NH3+])s1 | N | 8.941 |
| C[SH+]c1ccc(N)s1 | S | 8.883 |